Computed effects of one substituent (gas phase, 298.15 K, machine-learned potential, ±2 kJ/mol):

**Bond dissociation enthalpy**

substituent	molecule	product	bond dissociation enthalpy (kJ/mol)
ethyl	C=C(C)C(O)(C#N)CCC	C=C(C)[C](O)C#N + [CH2]CC	284.5
H	C=C(C)C(C)(O)C#N	C=C(C)[C](O)C#N + [CH3]	286.1
methylsulfonyl	C=C(C)C(O)(C#N)CS(C)(=O)=O	C=C(C)[C](O)C#N + [CH2]S(C)(=O)=O	295.6
silyl	C=C(C)C(O)(C#N)C[SiH3]	C=C(C)[C](O)C#N + [CH2][SiH3]	272.9
hydroxymethyl	C=C(C)C(O)(C#N)CCO	C=C(C)[C](O)C#N + [CH2]CO	294.5
amino	C=C(C)C(O)(C#N)CN	C=C(C)[C](O)C#N + [CH2]N	268.6
hydroxy	C=C(C)C(O)(C#N)CO	C=C(C)[C](O)C#N + [CH2]O	278.4
benzyl	C=C(C)C(O)(C#N)CCc1ccccc1	C=C(C)[C](O)C#N + [CH2]Cc1ccccc1	289.5
dimethylphosphino	C=C(C)C(O)(C#N)CP(C)C	C=C(C)[C](O)C#N + [CH2]P(C)C	264.7

substituent	molecule	product	bond dissociation enthalpy (kJ/mol)
trifluoromethyl	FC(F)(F)CCCCCC1CC1	FC(F)(F)CCCC[CH]C1CC1 + [H]	406.6
methylthio	CSCCCCCC1CC1	CSCCCC[CH]C1CC1 + [H]	404.1
phenyl	c1ccc(CCCCCC2CC2)cc1	[CH](CCCCc1ccccc1)C1CC1 + [H]	403.8
cyano	N#CCCCCCC1CC1	N#CCCCC[CH]C1CC1 + [H]	406.7
methoxycarbonyl	COC(=O)CCCCCC1CC1	COC(=O)CCCC[CH]C1CC1 + [H]	406.6
acetamido	CC(=O)NCCCCCC1CC1	CC(=O)NCCCC[CH]C1CC1 + [H]	407.1
amino	NCCCCCC1CC1	NCCCC[CH]C1CC1 + [H]	406.0
carbamoyl	NC(=O)CCCCCC1CC1	NC(=O)CCCC[CH]C1CC1 + [H]	403.9
isopropyl	CC(C)CCCCCC1CC1	CC(C)CCCC[CH]C1CC1 + [H]	407.8
cyclopropyl	C(CCC1CC1)CCC1CC1	[CH](CCCCC1CC1)C1CC1 + [H]	406.3
ethyl	CCCCCCCC1CC1	CCCCCC[CH]C1CC1 + [H]	404.4
carboxy	O=C(O)CCCCCC1CC1	O=C(O)CCCC[CH]C1CC1 + [H]	404.7
bromo	BrCCCCCC1CC1	BrCCCC[CH]C1CC1 + [H]	404.7
mercapto	SCCCCCC1CC1	SCCCC[CH]C1CC1 + [H]	407.7
aminomethyl	NCCCCCCC1CC1	NCCCCC[CH]C1CC1 + [H]	404.3
benzyl	c1ccc(CCCCCCC2CC2)cc1	[CH](CCCCCc1ccccc1)C1CC1 + [H]	398.7
methylsulfonyl	CS(=O)(=O)CCCCCC1CC1	CS(=O)(=O)CCCC[CH]C1CC1 + [H]	402.6
ethynyl	C#CCCCCCC1CC1	C#CCCCC[CH]C1CC1 + [H]	406.7
dimethylamino	CN(C)CCCCCC1CC1	CN(C)CCCC[CH]C1CC1 + [H]	407.2
nitro	O=[N+]([O-])CCCCCC1CC1	O=[N+]([O-])CCCC[CH]C1CC1 + [H]	404.3

**Deprotonation enthalpy**

substituent	molecule	product	deprotonation enthalpy (kJ/mol)
nitro	CC(=O)Oc1cccc(CC[N+](=O)[O-])c1	CC(=O)Oc1cccc(C[CH-][N+](=O)[O-])c1	1464.2
carboxy	CC(=O)Oc1cccc(CCC(=O)O)c1	CC(=O)Oc1cccc(C[CH-]C(=O)O)c1	1518.3
methoxycarbonyl	COC(=O)CCc1cccc(OC(C)=O)c1	COC(=O)[CH-]Cc1cccc(OC(C)=O)c1	1530.7
methylsulfonyl	CC(=O)Oc1cccc(CCS(C)(=O)=O)c1	CC(=O)Oc1cccc(C[CH-]S(C)(=O)=O)c1	1528.2
acetyl	CC(=O)CCc1cccc(OC(C)=O)c1	CC(=O)[CH-]Cc1cccc(OC(C)=O)c1	1502.7
cyano	CC(=O)Oc1cccc(CCC#N)c1	CC(=O)Oc1cccc(C[CH-]C#N)c1	1540.3
formyl	CC(=O)Oc1cccc(CCC=O)c1	CC(=O)Oc1cccc(C[CH-]C=O)c1	1474.6
carbamoyl	CC(=O)Oc1cccc(CCC(N)=O)c1	CC(=O)Oc1cccc(C[CH-]C(N)=O)c1	1545.8